Calculated tautomeric equilibria (gas phase, 298.15 K, ±0.5 kcal/mol)

| tautomer A | tautomer B | ΔH (A to B) (kcal/mol) | ΔG (A to B) (kcal/mol) | B at equilibrium (%) |
| --- | --- | --- | --- | --- |
| CC(=O)NC1CCN(C(N)=O)C1 | CC(O)=NC1CCN(C(N)=O)C1 | 13.0 | 12.9 | <1 |
| CC(=O)NC1CCN(C(N)=O)C1 | CC(=O)NC1CCN(C(=N)O)C1 | 15.2 | 14.9 | <1 |
| CC(=O)NC1CCN(C(N)=O)C1 | C=C(O)NC1CCN(C(=N)O)C1 | 40.0 | 40.6 | <1 |
| CC(=O)NC1CCN(C(N)=O)C1 | C=C(O)NC1CCN(C(N)=O)C1 | 25.8 | 26.1 | <1 |
| CC(=O)NC[Si](C)(C)C | CC(O)=NC[Si](C)(C)C | 11.8 | 12.4 | <1 |
| CC(=O)NC[Si](C)(C)C | C=C(O)NC[Si](C)(C)C | 24.3 | 25.1 | <1 |
| CC(C)(C)N1CC(Cl)CC1=O | CC(C)(C)N1CC(Cl)C=C1O | 24.8 | 24.7 | <1 |
| Cc1nc(CO)c(Cl)o1 | C=C1NC(CO)=C(Cl)O1 | 24.9 | 25.4 | <1 |